# Geometry, computed (isolated molecules, Å, at the energy minimum)

30
C12H13F3O2
C 1.40 0.16 -0.10
O -2.34 0.50 1.62
C -1.47 -0.61 3.57
C -1.47 -3.35 -0.57
H -1.50 1.30 -1.41
H 0.00 3.12 -2.14
F -2.63 -2.99 -1.13
C -0.44 -2.26 -0.67
H -1.88 -0.70 -0.33
F -1.74 -3.72 0.68
H 2.71 4.15 -0.86
C -1.62 -0.33 2.11
H -0.25 -2.10 -1.73
H 2.30 3.88 -2.55
H 0.48 -2.62 -0.22
H -2.21 -0.04 4.13
F -1.05 -4.45 -1.22
C 2.24 1.19 -0.50
C 0.05 0.19 -0.44
C 1.76 2.27 -1.24
H -1.58 -1.67 3.76
C 0.40 2.29 -1.57
H -0.47 -0.32 3.89
H 3.68 3.04 -1.83
C -0.86 -0.94 -0.04
O -0.82 -1.15 1.38
H 3.29 1.16 -0.24
C 2.66 3.40 -1.65
C -0.45 1.26 -1.17
H 1.80 -0.66 0.48

Structure: CC(=O)O[C@H](CC(F)(F)F)c1ccc(C)cc1

25
C9H14FN
H -0.15 0.98 -2.12
H -1.11 1.64 2.69
C -0.23 -0.72 -0.90
H -0.77 -2.40 -2.13
N 1.18 1.25 -0.56
H -3.01 -0.97 -0.58
H 1.10 2.24 -0.67
C -2.89 -3.05 -0.77
H -3.79 -3.24 -0.20
H -1.47 -0.86 -2.62
H 3.37 1.35 1.98
F 2.71 2.96 0.98
H 0.10 -1.21 0.01
H -2.35 -3.91 -1.15
H -0.87 1.92 0.88
C -2.46 -1.81 -0.99
C -1.21 -1.47 -1.75
H 1.09 0.61 2.84
C 1.68 0.84 0.73
H 3.70 1.40 0.22
C -0.48 1.55 1.82
C 0.72 0.99 1.89
C 2.97 1.60 1.00
C 0.22 0.50 -1.22
H 1.97 -0.21 0.65

Structure: C=CC/C=C/N[C@H](C=C)CF

18
C7H7BrN2O
C 0.25 -1.53 -2.42
N 2.28 -0.78 -1.39
C 0.17 -0.25 -0.37
H -1.59 0.21 0.56
H 2.11 0.31 0.35
C -0.15 1.08 1.71
C -1.27 1.60 2.58
H -0.90 1.69 3.60
Br -2.36 -1.05 -1.45
H -0.24 -2.06 -3.22
C -0.48 -0.93 -1.41
H -2.15 0.96 2.57
N -0.59 0.34 0.64
O 1.01 1.32 1.93
C 1.64 -1.42 -2.36
C 1.57 -0.21 -0.43
H -1.55 2.59 2.23
H 2.25 -1.88 -3.13

Structure: CC(=O)Nc1cnccc1Br

17
C6H7NO3
C 0.15 0.11 -0.56
O -3.27 -0.85 2.42
C -1.28 0.50 -0.31
O -2.61 0.11 1.58
C 2.83 -0.71 -1.13
C 2.62 0.59 -0.50
H -1.36 1.49 0.13
H 0.32 -0.87 -0.99
H -3.00 -1.68 1.98
C 1.16 0.92 -0.27
H 0.98 1.89 0.17
H -1.84 0.49 -1.25
C -1.95 -0.51 0.59
O -1.94 -1.70 0.46
N 2.97 -1.74 -1.63
H 3.16 0.61 0.44
H 3.07 1.35 -1.14

Structure: N#CC/C=C/CC(=O)OO

17
C6H7NO3
C -0.33 0.63 -1.15
O 1.24 2.38 -1.26
H 0.45 -1.53 1.77
H -0.77 1.29 -1.90
O 2.52 2.88 -0.85
C -1.20 -0.47 0.94
H -0.16 -0.34 -1.62
H -1.96 1.30 0.18
H 0.37 -1.65 0.03
C -1.24 0.51 0.04
O 1.82 0.60 -0.04
C 1.02 1.16 -0.75
H 2.83 2.13 -0.30
H -1.91 -0.45 1.76
C -0.94 -2.91 1.06
N -1.51 -3.91 1.17
C -0.24 -1.63 0.93

Structure: N#CC/C=C\CC(=O)OO

31
C15H15N
H 0.25 -1.90 1.51
H -1.82 -3.00 2.20
H 2.43 2.56 -0.52
H 1.94 -0.50 1.76
H -5.19 -1.76 1.54
C -1.86 -1.99 1.83
C -1.94 0.60 0.86
H 2.05 -1.01 -2.87
H -1.98 1.61 0.48
C 2.55 1.99 -1.43
C 1.53 -0.06 -0.38
H -4.05 0.49 1.17
H 0.37 1.70 0.25
C 2.34 0.02 -2.74
C 3.10 2.61 -2.55
H 1.31 -1.10 -0.57
H 2.59 1.10 1.19
C 2.15 0.66 -1.51
H -4.62 -1.70 3.21
C 0.52 0.65 0.51
C -3.09 -1.34 1.74
N 3.29 2.00 -3.72
C -4.36 -2.01 2.20
H 3.05 0.24 -4.75
C -0.70 -0.05 0.95
H 3.41 3.64 -2.50
C 2.90 0.72 -3.80
C 1.88 0.30 1.04
H -4.25 -3.09 2.21
C -3.11 -0.03 1.25
C -0.69 -1.36 1.44

Structure: Cc1ccc([C@H]2C[C@@H]2c2ccncc2)cc1